**Calculated conformers (isolated molecules, atoms numbered as in the SMILES, hydrogens last, machine-learned potential, ±0.1 kcal/mol)**

COc1ccc(OP(=O)(O)O)cc1:

conformer: shape | ΔE (kcal/mol)
- 1: C1-O2-C3-C4 -180°; C5-C6-O7-P8 -123°; C6-O7-P8-O9 -60°; O7-P8-O10-H19 107°; O7-P8-O11-H20 -146° | 0.00
- 2: C1-O2-C3-C4 -180°; C5-C6-O7-P8 63°; C6-O7-P8-O9 -61°; O7-P8-O10-H19 112°; O7-P8-O11-H20 -145° | 0.11
- 3: C1-O2-C3-C4 -179°; C5-C6-O7-P8 -59°; C6-O7-P8-O9 60°; O7-P8-O10-H19 -108°; O7-P8-O11-H20 147° | 0.12
- 4: C1-O2-C3-C4 180°; C5-C6-O7-P8 -119°; C6-O7-P8-O9 -58°; O7-P8-O10-H19 -47°; O7-P8-O11-H20 -138° | 0.75

COc1ccc(SC)cc1:

- 1: C1-O2-C3-C4 0°; C5-C6-S7-C8 -92° | 0.00
- 2: C1-O2-C3-C4 2°; C5-C6-S7-C8 -107° | 0.01
- 3: C1-O2-C3-C4 0°; C5-C6-S7-C8 -179° | 0.14

CP(C)c1ccc(C2CCC2)cc1:

- 1: C1-P2-C4-C5 -50°; C6-C7-C8-C9 127° | 0.00
- 2: C1-P2-C4-C5 -51°; C6-C7-C8-C9 144° | 0.10
- 3: C1-P2-C4-C5 143°; C6-C7-C8-C9 37° | 0.75
- 4: C1-P2-C4-C5 -50°; C6-C7-C8-C9 167° | 1.47
- 5: C1-P2-C4-C5 -50°; C6-C7-C8-C9 -18° | 1.52

CS(=O)(=O)c1ccc(N[N+](=O)[O-])cc1:

- 1: C1-S2-C5-C6 -89°; C7-C8-N9-N10 58°; C8-N9-N10-O11 155° | 0.00
- 2: C1-S2-C5-C6 93°; C7-C8-N9-N10 128°; C8-N9-N10-O11 -155° | 0.26

C[S@](=O)c1ccc(-c2cccs2)cc1:

- 1: C1-S2-C4-C5 105°; C6-C7-C8-C9 27° | 0.00
- 2: C1-S2-C4-C5 -76°; C6-C7-C8-C9 29° | 0.08

C[S@](=O)c1ccc(CC#N)cc1:

- 1: C1-S2-C4-C5 -77°; C6-C7-C8-C9 7° | 0.00
- 2: C1-S2-C4-C5 103°; C6-C7-C8-C9 -98° | 0.64